Conformers, computed (isolated molecules, atoms numbered as in the SMILES, hydrogens last, ±0.1 kcal/mol)

Cc1ccnc(S)c1

conformer: shape, ΔE (kcal/mol)
1: N5-C6-S7-H14 0°, 0.00
2: N5-C6-S7-H14 180°, 0.98

Clc1cc(Cc2ccccc2)ccn1

1: C3-C4-C5-C6 118°; C4-C5-C6-C7 112°, 0.00
2: C3-C4-C5-C6 62°; C4-C5-C6-C7 66°, 0.19
3: C3-C4-C5-C6 72°; C4-C5-C6-C7 -149°, 0.40

Clc1ccnc(Cc2ccccc2)c1

1: N5-C6-C7-C8 100°; C6-C7-C8-C9 109°, 0.00
2: N5-C6-C7-C8 115°; C6-C7-C8-C9 129°, 0.20

Fc1cc(C2CC2)ccn1

1: C3-C4-C5-C6 35°, 0.00
2: C3-C4-C5-C6 55°, 1.63

Fc1cc(Cc2ccccc2)ccn1

1: C3-C4-C5-C6 136°; C4-C5-C6-C7 -70°, 0.00
2: C3-C4-C5-C6 119°; C4-C5-C6-C7 113°, 0.03
3: C3-C4-C5-C6 88°; C4-C5-C6-C7 -91°, 0.44

Fc1ccnc(Cc2ccccc2)c1

1: N5-C6-C7-C8 93°; C6-C7-C8-C9 112°, 0.00
2: N5-C6-C7-C8 113°; C6-C7-C8-C9 -65°, 0.12